Relaxed molecules: calculated positions (Å); atoms in the order of the SMILES, hydrogens last

**Cc1ccc(-c2ccc(C(F)F)[nH]2)cc1**

atom x y z
C1 -0.852 3.456 2.993
C2 -0.617 2.388 1.962
C3 -1.165 2.492 0.683
C4 -0.930 1.523 -0.281
C5 -0.123 0.417 0.002
C6 0.134 -0.589 -1.026
C7 0.126 -0.491 -2.404
C8 0.456 -1.765 -2.928
C9 0.656 -2.603 -1.856
C10 1.028 -4.029 -1.825
F11 2.266 -4.211 -1.279
F12 0.173 -4.738 -1.029
N13 0.468 -1.879 -0.711
C14 0.430 0.312 1.279
C15 0.180 1.280 2.244
H16 -0.767 3.051 4.000
H17 -0.119 4.257 2.895
H18 -1.841 3.896 2.883
H19 -1.797 3.337 0.443
H20 -1.387 1.611 -1.257
H21 -0.065 0.407 -2.965
H22 0.553 -2.038 -3.964
H23 1.026 -4.472 -2.819
H24 0.462 -2.269 0.214
H25 1.085 -0.516 1.522
H26 0.620 1.177 3.227

**C[C@@H]1CCC[C@H](P(C)(C)=O)C1**

atom x y z
C1 -0.719 0.752 3.192
C2 0.017 0.844 1.864
C3 -0.170 2.213 1.219
C4 0.542 2.304 -0.124
C5 0.078 1.202 -1.071
C6 0.269 -0.183 -0.444
P7 -0.351 -1.476 -1.558
C8 0.701 -1.392 -3.021
C9 0.112 -3.039 -0.785
O10 -1.794 -1.362 -1.855
C11 -0.444 -0.256 0.910
H12 -1.792 0.886 3.042
H13 -0.566 -0.218 3.664
H14 -0.378 1.524 3.883
H15 1.089 0.703 2.047
H16 0.191 2.993 1.893
H17 -1.241 2.389 1.075
H18 0.368 3.280 -0.580
H19 1.622 2.214 0.031
H20 0.620 1.273 -2.016
H21 -0.983 1.333 -1.300
H22 1.341 -0.364 -0.295
H23 1.758 -1.408 -2.757
H24 0.478 -0.483 -3.576
H25 0.478 -2.246 -3.660
H26 -0.492 -3.193 0.107
H27 1.168 -3.057 -0.518
H28 -0.097 -3.847 -1.484
H29 -1.521 -0.158 0.741
H30 -0.282 -1.230 1.378